# Conformers, computed (isolated molecules, atoms numbered as in the SMILES, hydrogens last, from a machine-learned potential, ±0.4 kJ/mol)

## NC(=O)[C@@H]1CC[C@H]1O

| conformer | shape | energy above the lowest (kJ/mol) |
| --- | --- | --- |
| 1 | H9-N1-C2-O3 166°; N1-C2-C4-C5 161°; C6-C7-O8-H17 45° | 0.00 |
| 2 | H9-N1-C2-O3 169°; N1-C2-C4-C5 168°; C6-C7-O8-H17 -82° | 0.08 |
| 3 | H9-N1-C2-O3 -5°; N1-C2-C4-C5 -142°; C6-C7-O8-H17 -164° | 1.89 |
| 4 | H9-N1-C2-O3 1°; N1-C2-C4-C5 -123°; C6-C7-O8-H17 -70° | 13.01 |
| 5 | H9-N1-C2-O3 -8°; N1-C2-C4-C5 53°; C6-C7-O8-H17 58° | 13.15 |

## NC(=O)[C@@H]1CC[C@H]1S

| conformer | shape | energy above the lowest (kJ/mol) |
| --- | --- | --- |
| 1 | H9-N1-C2-O3 7°; N1-C2-C4-C5 166°; C6-C7-S8-H17 54° | 0.00 |
| 2 | H9-N1-C2-O3 7°; N1-C2-C4-C5 164°; C6-C7-S8-H17 -95° | 3.64 |
| 3 | H9-N1-C2-O3 177°; N1-C2-C4-C5 -156°; C6-C7-S8-H17 -170° | 4.62 |
| 4 | H9-N1-C2-O3 1°; N1-C2-C4-C5 -124°; C6-C7-S8-H17 -169° | 4.70 |
| 5 | H9-N1-C2-O3 -3°; N1-C2-C4-C5 -108°; C6-C7-S8-H17 171° | 12.79 |

## NC(=O)[C@@H]1CC[C@@H]1c1ccccc1

| conformer | shape | energy above the lowest (kJ/mol) |
| --- | --- | --- |
| 1 | H14-N1-C2-O3 162°; N1-C2-C4-C5 -168°; C6-C7-C8-C9 149° | 0.00 |
| 2 | H14-N1-C2-O3 14°; N1-C2-C4-C5 171°; C6-C7-C8-C9 134° | 6.31 |
| 3 | H14-N1-C2-O3 -163°; N1-C2-C4-C5 13°; C6-C7-C8-C9 177° | 9.64 |
| 4 | H14-N1-C2-O3 -158°; N1-C2-C4-C5 78°; C6-C7-C8-C9 18° | 10.45 |

## NC(=O)[C@@H]1CC[C@H]1c1ccccc1

| conformer | shape | energy above the lowest (kJ/mol) |
| --- | --- | --- |
| 1 | H14-N1-C2-O3 9°; N1-C2-C4-C5 175°; C6-C7-C8-C9 48° | 0.00 |
| 2 | H14-N1-C2-O3 179°; N1-C2-C4-C5 -108°; C6-C7-C8-C9 169° | 2.83 |
| 3 | H14-N1-C2-O3 179°; N1-C2-C4-C5 -87°; C6-C7-C8-C9 170° | 3.34 |
| 4 | H14-N1-C2-O3 -8°; N1-C2-C4-C5 -71°; C6-C7-C8-C9 -15° | 3.64 |

## NC(=O)[C@@H]1CC[C@H]1c1cccs1

| conformer | shape | energy above the lowest (kJ/mol) |
| --- | --- | --- |
| 1 | H13-N1-C2-O3 169°; N1-C2-C4-C5 -162°; C6-C7-C8-C9 -127° | 0.00 |
| 2 | H13-N1-C2-O3 171°; N1-C2-C4-C5 -145°; C6-C7-C8-C9 -132° | 0.41 |
| 3 | H13-N1-C2-O3 10°; N1-C2-C4-C5 -165°; C6-C7-C8-C9 1° | 1.30 |
| 4 | H13-N1-C2-O3 10°; N1-C2-C4-C5 174°; C6-C7-C8-C9 37° | 1.79 |
| 5 | H13-N1-C2-O3 10°; N1-C2-C4-C5 176°; C6-C7-C8-C9 73° | 2.44 |

## NC1CCC1

| conformer | shape | energy above the lowest (kJ/mol) |
| --- | --- | --- |
| 1 | H6-N1-C2-C3 73° | 0.00 |
| 2 | H6-N1-C2-C3 172° | 3.52 |
| 3 | H6-N1-C2-C3 73° | 5.45 |
| 4 | H6-N1-C2-C3 -167° | 8.97 |